## Conformers (calculated, isolated molecules, atoms numbered as in the SMILES, hydrogens last, ±0.1 kcal/mol)

### CN([C@@H](CN)CNc1ccccc1)[C@H]1SC[C@@H]1NO

conformer  shape                                                                                                                      energy above the lowest (kcal/mol)
1          C1-N2-C3-C4 -40°; N2-C3-C4-N5 -168°; C3-C4-N5-H26 -172°; N2-C3-C6-N7 -71°; C3-C6-N7-C8 108°                                0.00
2          C1-N2-C3-C4 73°; N2-C3-C4-N5 54°; C3-C4-N5-H26 -57°; N2-C3-C6-N7 -59°; C3-C6-N7-C8 -175°; hydrogen bond N7-H···N5 2.09 Å   0.40
3          C1-N2-C3-C4 76°; N2-C3-C4-N5 -159°; C3-C4-N5-H26 -60°; N2-C3-C6-N7 78°; C3-C6-N7-C8 169°; hydrogen bond N7-H···O19 2.09 Å  1.75
4          C1-N2-C3-C4 176°; N2-C3-C4-N5 59°; C3-C4-N5-H26 -56°; N2-C3-C6-N7 -42°; C3-C6-N7-C8 -132°                                  2.40
5          C1-N2-C3-C4 142°; N2-C3-C4-N5 -58°; C3-C4-N5-H26 -67°; N2-C3-C6-N7 50°; C3-C6-N7-C8 86°; hydrogen bond N7-H···O19 2.17 Å   2.46

### CC(C)(C)N1CCN(C#N)CC1

conformer  shape              energy above the lowest (kcal/mol)
1          C1-C2-N5-C6 176°   0.00
2          C1-C2-N5-C6 -63°   0.22
3          C1-C2-N5-C6 -178°  6.87

### NC[C@@H](c1cccs1)c1[nH]nnc1/N=N/[C@@H]1O[C@H](C(N)=O)[C@@H](N)S1

conformer  shape                                                                                                                                                            energy above the lowest (kcal/mol)
1          H25-N1-C2-C3 67°; N1-C2-C3-C4 -60°; C2-C3-C4-C5 119°; C2-C3-C9-N10 -37°; N12-C13-N14-N15 6°; hydrogen bond N10-H···N1 2.15 Å                                     0.00
2          H25-N1-C2-C3 -174°; N1-C2-C3-C4 -64°; C2-C3-C4-C5 -90°; C2-C3-C9-N10 -38°; N12-C13-N14-N15 -8°; hydrogen bond N10-H···N1 2.18 Å                                  4.74
3          H25-N1-C2-C3 -56°; N1-C2-C3-C4 -173°; C2-C3-C4-C5 123°; C2-C3-C9-N10 -10°; N12-C13-N14-N15 0°; hydrogen bond N10-H···N1 2.29 Å                                   4.89
4          H25-N1-C2-C3 -57°; N1-C2-C3-C4 167°; C2-C3-C4-C5 82°; C2-C3-C9-N10 -175°; N12-C13-N14-N15 12°; hydrogen bond N1-H···N14 2.12 Å; hydrogen bond N20-H···N1 2.08 Å  5.37
5          H25-N1-C2-C3 68°; N1-C2-C3-C4 -62°; C2-C3-C4-C5 -80°; C2-C3-C9-N10 -39°; N12-C13-N14-N15 -6°; hydrogen bond N10-H···N1 2.17 Å                                    5.73

### NC[C@@H](c1cccs1)c1[nH]nnc1/N=N/[C@@H]1O[C@H](C(N)=O)[C@H](N)S1

conformer  shape                                                                                                                                                                                               energy above the lowest (kcal/mol)
1          H25-N1-C2-C3 -178°; N1-C2-C3-C4 -62°; C2-C3-C4-C5 -60°; C2-C3-C9-N10 -31°; N12-C13-N14-N15 -166°; hydrogen bond N10-H···N1 2.11 Å                                                                   0.00
2          H25-N1-C2-C3 62°; N1-C2-C3-C4 -66°; C2-C3-C4-C5 -82°; C2-C3-C9-N10 -22°; N12-C13-N14-N15 178°; hydrogen bond N10-H···N1 2.11 Å; hydrogen bond N20-H···N14 2.08 Å; hydrogen bond N23-H···O21 2.03 Å  4.04
3          H25-N1-C2-C3 70°; N1-C2-C3-C4 -63°; C2-C3-C4-C5 -86°; C2-C3-C9-N10 -40°; N12-C13-N14-N15 -5°; hydrogen bond N10-H···N1 2.18 Å                                                                       4.21
4          H25-N1-C2-C3 68°; N1-C2-C3-C4 -63°; C2-C3-C4-C5 -82°; C2-C3-C9-N10 -36°; N12-C13-N14-N15 -5°; hydrogen bond N10-H···N1 2.16 Å; hydrogen bond N20-H···N15 2.06 Å; hydrogen bond N23-H···O21 2.09 Å   5.54
5          H25-N1-C2-C3 -71°; N1-C2-C3-C4 173°; C2-C3-C4-C5 61°; C2-C3-C9-N10 35°; N12-C13-N14-N15 -26°; hydrogen bond N10-H···N1 2.12 Å                                                                       5.68

### C#CC1(/N=N/c2ccncc2C=O)CCCCC1

conformer  shape                                                                                           energy above the lowest (kcal/mol)
1          C2-C3-N4-N5 118°; N4-N5-C6-C7 22°; C10-C11-C12-O13 -4°; C2 on C3 axial; N4 on C3 equatorial     0.00
2          C2-C3-N4-N5 -122°; N4-N5-C6-C7 8°; C10-C11-C12-O13 -1°; C2 on C3 axial; N4 on C3 equatorial     0.15
3          C2-C3-N4-N5 122°; N4-N5-C6-C7 144°; C10-C11-C12-O13 -26°; C2 on C3 axial; N4 on C3 equatorial   1.20
4          C2-C3-N4-N5 -128°; N4-N5-C6-C7 51°; C10-C11-C12-O13 -167°; C2 on C3 axial; N4 on C3 equatorial  1.82
5          C2-C3-N4-N5 11°; N4-N5-C6-C7 19°; C10-C11-C12-O13 -2°                                           5.03

### CC[C@@H](c1n[nH]c(N(C)C)n1)[C@@H]1CC[C@H](C)C1

conformer  shape                                                                      energy above the lowest (kcal/mol)
1          C1-C2-C3-C4 58°; C2-C3-C4-N5 -119°; N6-C7-N8-C9 161°; C2-C3-C12-C13 -179°  0.00
2          C1-C2-C3-C4 60°; C2-C3-C4-N5 -130°; N6-C7-N8-C9 22°; C2-C3-C12-C13 -67°    0.33
3          C1-C2-C3-C4 62°; C2-C3-C4-N5 -133°; N6-C7-N8-C9 23°; C2-C3-C12-C13 -60°    0.57
4          C1-C2-C3-C4 59°; C2-C3-C4-N5 60°; N6-C7-N8-C9 161°; C2-C3-C12-C13 -179°    1.08